Electron affinities of radicals, computed (isolated molecules, 298.15 K, ±1.9 kJ/mol):

{"radical": "CCC1CCC(C)[N]1", "anion": "CCC1CCC(C)[N-]1", "electron_affinity_kj_per_mol": 88}